Computed enthalpies of homolysis (gas phase, 298.15 K, machine-learned potential, ±2 kJ/mol):

CC(C)c1ccon1

bond	radicals formed	enthalpy of homolysis (kJ/mol)
C-C	[CH3] + C[CH]c1ccon1	333
C-H	C[C](C)c1ccon1 + [H]	368
C-H	[CH2]C(C)c1ccon1 + [H]	427
C-C	C[CH]C + [c]1ccon1	451
C-H	CC(C)c1c[c]on1 + [H]	494
C-H	CC(C)c1[c]con1 + [H]	506

C=CNC(=O)NC#CC

bond	radicals formed	enthalpy of homolysis (kJ/mol)
C-N	C=CN[C]=O + CC#C[NH]	332
C-N	C=C[NH] + CC#CN[C]=O	362
C-H	[CH2]C#CNC(=O)NC=C + [H]	375
N-H	C=CNC(=O)[N]C#CC + [H]	376
N-H	C=C[N]C(=O)NC#CC + [H]	391
C-N	[CH]=C + CC#CNC([NH])=O	459
C-H	C=[C]NC(=O)NC#CC + [H]	467
C-C	[C]#CNC(=O)NC=C + [CH3]	470
C-H	[CH]=CNC(=O)NC#CC + [H]	473
C-N	C=CNC([NH])=O + [C]#CC	513